# Computed conformers (gas phase, atoms numbered as in the SMILES, hydrogens last, ±0.1 kcal/mol)

## C=CC[C@@](O)(C#N)CCO

| conformer | shape | ΔE (kcal/mol) |
| --- | --- | --- |
| 1 | C1-C2-C3-C4 -118°; C2-C3-C4-O5 -173°; C3-C4-O5-H16 -164°; C3-C4-C8-C9 -172°; C4-C8-C9-O10 -59°; hydrogen bond O5-H···O10 1.91 Å | 0.00 |
| 2 | C1-C2-C3-C4 123°; C2-C3-C4-O5 65°; C3-C4-O5-H16 -165°; C3-C4-C8-C9 -171°; C4-C8-C9-O10 -59°; hydrogen bond O5-H···O10 1.91 Å | 0.36 |
| 3 | C1-C2-C3-C4 104°; C2-C3-C4-O5 -59°; C3-C4-O5-H16 46°; C3-C4-C8-C9 -175°; C4-C8-C9-O10 83° | 2.18 |
| 4 | C1-C2-C3-C4 105°; C2-C3-C4-O5 -59°; C3-C4-O5-H16 45°; C3-C4-C8-C9 180°; C4-C8-C9-O10 179° | 3.08 |
| 5 | C1-C2-C3-C4 126°; C2-C3-C4-O5 61°; C3-C4-O5-H16 62°; C3-C4-C8-C9 177°; C4-C8-C9-O10 -76°; hydrogen bond O10-H···O5 2.06 Å | 3.41 |

## C=CC[C@@](O)(C#N)COC

| conformer | shape | ΔE (kcal/mol) |
| --- | --- | --- |
| 1 | C1-C2-C3-C4 -120°; C2-C3-C4-O5 -178°; C3-C4-O5-H16 -166°; C3-C4-C8-O9 170°; C4-C8-O9-C10 178°; hydrogen bond O5-H···O9 2.16 Å | 0.00 |
| 2 | C1-C2-C3-C4 105°; C2-C3-C4-O5 -60°; C3-C4-O5-H16 44°; C3-C4-C8-O9 -58°; C4-C8-O9-C10 -173° | 0.58 |

## C=CC[C@@](O)(C#N)Cc1ccc(OC)cc1

| conformer | shape | ΔE (kcal/mol) |
| --- | --- | --- |
| 1 | C1-C2-C3-C4 105°; C2-C3-C4-O5 -59°; C3-C4-O5-H22 45°; C3-C4-C8-C9 -58°; C4-C8-C9-C10 97° | 0.00 |
| 2 | C1-C2-C3-C4 -118°; C2-C3-C4-O5 -176°; C3-C4-O5-H22 -171°; C3-C4-C8-C9 172°; C4-C8-C9-C10 -92° | 0.12 |
| 3 | C1-C2-C3-C4 122°; C2-C3-C4-O5 60°; C3-C4-O5-H22 -171°; C3-C4-C8-C9 174°; C4-C8-C9-C10 86° | 0.39 |
| 4 | C1-C2-C3-C4 106°; C2-C3-C4-O5 -59°; C3-C4-O5-H22 41°; C3-C4-C8-C9 56°; C4-C8-C9-C10 79° | 0.44 |
| 5 | C1-C2-C3-C4 106°; C2-C3-C4-O5 179°; C3-C4-O5-H22 -173°; C3-C4-C8-C9 172°; C4-C8-C9-C10 86° | 0.85 |

## C=CC[C@@](O)(C#N)[N+](=O)[O-]

| conformer | shape | ΔE (kcal/mol) |
| --- | --- | --- |
| 1 | C1-C2-C3-C4 112°; C2-C3-C4-O5 59°; C3-C4-O5-H16 -147°; C3-C4-N8-O9 131°; hydrogen bond O5-H···O9 2.02 Å | 0.00 |
| 2 | C1-C2-C3-C4 -116°; C2-C3-C4-O5 -60°; C3-C4-O5-H16 -160°; C3-C4-N8-O9 139° | 0.71 |
| 3 | C1-C2-C3-C4 -109°; C2-C3-C4-O5 63°; C3-C4-O5-H16 -153°; C3-C4-N8-O9 -43°; hydrogen bond O5-H···O10 2.06 Å | 0.95 |
| 4 | C1-C2-C3-C4 -116°; C2-C3-C4-O5 178°; C3-C4-O5-H16 -72°; C3-C4-N8-O9 82° | 1.43 |
| 5 | C1-C2-C3-C4 111°; C2-C3-C4-O5 -165°; C3-C4-O5-H16 -163°; C3-C4-N8-O9 149° | 1.94 |

16
C=CC[C@@](O)(C#N)[N+](=O)[O-] conformer 1, 0.00 kcal/mol
C -0.3822 0.6033 2.3355
C 0.3514 0.8692 1.2567
C 0.9020 -0.2026 0.3680
C 0.2417 -0.1833 -1.0062
O 0.4244 1.0308 -1.6152
C 0.7107 -1.3107 -1.8435
N 1.1139 -2.1777 -2.4923
N -1.2810 -0.4319 -0.8301
O -2.0213 0.3387 -1.4160
O -1.6072 -1.3757 -0.1458
H -0.7712 1.3965 2.9563
H -0.6117 -0.4144 2.6220
H 0.5621 1.8926 0.9763
H 0.7606 -1.1888 0.8040
H 1.9671 -0.0562 0.1844
H -0.3595 1.2104 -2.1540

16
C=CC[C@@](O)(C#N)[N+](=O)[O-] conformer 2, 0.71 kcal/mol
C 0.2157 2.4302 -0.9660
C -0.5612 1.5111 -0.3981
C -0.0611 0.5521 0.6385
C -0.1404 -0.8811 0.1324
O -1.4392 -1.2030 -0.1624
C 0.7785 -1.1175 -1.0050
N 1.4836 -1.2993 -1.9022
N 0.3687 -1.8469 1.2419
O -0.2656 -2.8783 1.3779
O 1.3603 -1.5175 1.8557
H -0.1723 3.1059 -1.7135
H 1.2591 2.5289 -0.6977
H -1.6006 1.4193 -0.6841
H -0.6767 0.5917 1.5385
H 0.9690 0.7707 0.9075
H -1.5177 -2.1663 -0.1636

16
C=CC[C@@](O)(C#N)[N+](=O)[O-] conformer 3, 0.95 kcal/mol
C 2.0804 -0.1519 -1.4858
C 1.4095 -0.4730 -0.3828
C -0.0402 -0.8478 -0.3816
C -0.9188 0.2357 0.2347
O -0.8562 1.3856 -0.5042
C -2.3086 -0.2425 0.4171
N -3.3953 -0.6194 0.5289
N -0.4251 0.5412 1.6771
O -0.1405 -0.4065 2.3768
O -0.3896 1.7179 1.9905
H 1.5977 -0.1392 -2.4536
H 3.1290 0.1029 -1.4478
H 1.9153 -0.4800 0.5754
H -0.4062 -0.9809 -1.3993
H -0.2090 -1.7714 0.1690
H -1.0423 2.1292 0.0855

16
C=CC[C@@](O)(C#N)[N+](=O)[O-] conformer 4, 1.43 kcal/mol
C -0.2169 0.4832 2.3443
C -0.1890 -0.4461 1.3918
C 0.7930 -0.4238 0.2641
C 0.1552 -0.2554 -1.1216
O 1.0800 -0.1931 -2.1393
C -0.8000 -1.3325 -1.4124
N -1.5045 -2.2301 -1.5880
N -0.6178 1.0783 -1.0824
O 0.0771 2.0638 -1.2788
O -1.7941 1.0607 -0.8023
H -0.9397 0.4413 3.1450
H 0.4841 1.3075 2.3468
H -0.9034 -1.2604 1.4039
H 1.3565 -1.3559 0.2063
H 1.5007 0.3979 0.3830
H 1.5187 0.6645 -2.0603